# Computed geometry (gas phase, Å, at the energy minimum)

35
C16H17NO
C 3.51 -0.55 0.19
N -1.61 -4.67 -3.41
C 4.39 0.36 -0.24
H 4.09 1.38 -0.43
H -0.05 -1.57 -3.54
H 5.42 0.08 -0.40
H -3.94 2.88 2.03
C -2.99 1.19 1.02
C 0.92 -0.92 -1.73
H 0.54 2.64 0.27
C 0.05 -3.33 -0.64
C 0.60 1.59 0.53
H 1.00 -2.67 1.16
C -1.98 3.08 1.09
H 1.82 -0.45 1.48
H -0.29 -4.26 -0.22
C 0.78 -2.43 0.13
O 1.79 1.08 0.11
H 3.81 -1.57 0.38
C -0.38 0.97 1.18
H -1.68 3.93 1.70
H -0.31 -0.08 1.42
C -0.25 -3.01 -1.96
C -1.00 -3.93 -2.77
C 0.19 -1.80 -2.51
H -4.09 3.03 0.27
H 1.26 0.02 -2.15
C -1.64 1.67 1.60
C 1.21 -1.23 -0.41
H -2.86 0.86 -0.01
H -3.55 0.44 1.57
C -3.46 2.66 1.08
H -1.61 3.23 0.07
H -1.71 1.66 2.69
C 2.05 -0.28 0.43
SMILES: C=C[C@@H](O/C=C/C1CCC1)c1ccc(C#N)cc1

35
C16H17NO
H -1.17 3.00 0.80
C 2.52 1.97 0.31
C -2.38 -3.21 -1.41
H -2.17 -4.09 -0.81
C -0.14 2.71 0.67
H -0.43 -1.51 -2.83
H -0.52 0.61 0.92
C 1.96 -0.45 0.68
H -4.54 -2.70 -1.88
C 1.56 1.00 0.56
H 2.39 -1.96 2.19
H -4.08 -2.58 -0.18
H -3.24 -0.29 -0.79
H 2.50 -0.50 4.13
C -2.96 -1.14 -1.40
H 2.87 -0.61 0.08
O 0.94 -1.32 0.18
C 0.23 1.37 0.74
C 2.29 -0.10 3.15
C 2.23 -0.89 2.09
N 0.15 6.18 0.29
H 3.55 1.68 0.16
H 2.13 0.97 3.07
C 2.16 3.31 0.24
H 1.65 -0.98 -1.74
C -1.65 -1.89 -1.03
H 2.91 4.07 0.04
C 0.83 3.68 0.42
C 0.76 -1.25 -1.17
H -2.22 -3.44 -2.46
H -2.94 -0.85 -2.44
C -0.40 -1.54 -1.75
C -3.72 -2.47 -1.20
H -1.49 -1.86 0.05
C 0.45 5.06 0.34
SMILES: C=C[C@@H](O/C=C\C1CCC1)c1ccc(C#N)cc1

13
C4H4N2O3
H -1.04 -1.25 -0.98
H -0.39 -1.67 -2.55
O 1.79 -0.45 -2.13
O -1.54 -0.64 1.13
H -0.05 2.14 0.70
O -2.00 1.33 1.90
N -1.28 0.54 1.33
H 1.96 0.08 1.89
C 0.82 -0.50 -1.41
N -0.35 -1.12 -1.71
C 1.26 0.32 1.11
C 0.02 1.06 0.80
C 0.79 0.16 -0.08
SMILES: NC(=O)C1=C[C@@H]1[N+](=O)[O-]